## Tautomers (computed, isolated molecules, 298.15 K, ±0.018 eV)

tautomer A	tautomer B	ΔH (A to B) (eV)	ΔG (A to B) (eV)	B at equilibrium (%)
O=[N+]([O-])C1=NNCC1	O=[N+]([O-])C1=CCNN1	0.589	0.591	<1
O=[N+]([O-])C1=NNCC1	[O-][NH+](O)C1=CCN=N1	1.358	1.338	<1
O=[N+]([O-])C1=NNCC1	[O-][N+](O)=C1CCN=N1	0.380	0.380	<1
O=[N+]([O-])C1=NNCC1	O=[N+]([O-])C1CCN=N1	0.004	0.000	50
OB(O)C1=NNCC1	OB(O)C1=CCNN1	0.735	0.717	<1
SC1=NNCC1	S=C1CCNN1	-0.048	-0.040	83
SC1=NNCC1	SC1=CCNN1	0.583	0.579	<1
CC(=O)Cn1cccc1	CC(O)=Cn1cccc1	0.312	0.329	<1
CC(=O)Cn1cccc1	C=C(O)Cn1cccc1	0.467	0.487	<1
NC(=O)n1cccc1	N=C(O)n1cccc1	0.626	0.628	<1
C#CC1CCN(C(N)=O)CC1	C#CC1CCN(C(=N)O)CC1	0.665	0.657	<1
C#CC1CCN(NC(C)=O)CC1	C#CC1CCN(NC(=C)O)CC1	0.924	0.963	<1
C#CC1CCN(NC(C)=O)CC1	C#CC1CCN(N=C(C)O)CC1	0.198	0.232	<1
C#CC1CCN(OC(C)=O)CC1	C#CC1CCN(OC(=C)O)CC1	0.944	0.986	<1
C#CN1CCC(C(=O)O)CC1	C#CN1CCC(=C(O)O)CC1	1.107	1.083	<1
C#CN1CCC(NC(C)=O)CC1	C#CN1CCC(NC(=C)O)CC1	0.808	0.870	<1
C#CN1CCC(NC(C)=O)CC1	C#CN1CCC(N=C(C)O)CC1	0.311	0.354	<1
C#CN1CCC(OC(C)=O)CC1	C#CN1CCC(OC(=C)O)CC1	1.150	1.188	<1
C#CN1CCC([N+](=O)[O-])CC1	C#CN1CCC(=[N+]([O-])O)CC1	0.505	0.506	<1